A relaxed molecule: calculated positions (Å); atoms in no particular order

C1: at (-2.230, 1.111, 0.832)
C2: at (-1.028, 0.981, -0.138)
C3: at (1.470, 0.826, 0.022)
C4: at (0.173, -0.979, 0.902)
C5: at (-3.177, 0.962, -0.380)
C6: at (3.856, -1.799, 1.391)
F7: at (-0.696, 0.082, -3.069)
C8: at (2.593, -1.075, 1.018)
F9: at (-1.799, 1.917, -2.840)
C10: at (2.638, 0.167, 0.390)
C11: at (-1.834, 0.600, -2.591)
H12: at (-2.293, 0.246, 1.491)
H13: at (3.709, -2.417, 2.275)
H14: at (-0.781, -1.442, 1.117)
H15: at (-0.775, 1.970, -0.523)
H16: at (4.662, -1.096, 1.596)
H17: at (1.530, 1.792, -0.464)
H18: at (4.185, -2.451, 0.581)
H19: at (-2.001, -0.777, -1.009)
H20: at (3.597, 0.628, 0.191)
H21: at (-4.082, 0.375, -0.257)
H22: at (-2.291, 2.020, 1.424)
C23: at (1.341, -1.637, 1.268)
C24: at (0.220, 0.264, 0.272)
F25: at (-2.840, 0.094, -3.320)
C26: at (-2.006, 0.305, -1.133)
H27: at (-3.423, 1.930, -0.813)
H28: at (1.279, -2.598, 1.763)

Bonds of each atom but hydrogen, with their lengths:
C1: C2 1.550, C5 1.545, H12 1.089, H22 1.086
C2: C1 1.550, H15 1.091, C24 1.497, C26 1.550
C3: C10 1.391, H17 1.083, C24 1.393
C4: H14 1.082, C23 1.390, C24 1.394
C5: C1 1.545, H21 1.086, C26 1.539, H27 1.089
C6: C8 1.503, H13 1.089, H16 1.089, H18 1.091
F7: C11 1.339
C8: C6 1.503, C10 1.392, C23 1.395
F9: C11 1.341
C10: C3 1.391, C8 1.392, H20 1.082
C11: F7 1.339, F9 1.341, F25 1.341, C26 1.497
C23: C4 1.390, C8 1.395, H28 1.083
C24: C2 1.497, C3 1.393, C4 1.394
F25: C11 1.341
C26: C2 1.550, C5 1.539, C11 1.497, H19 1.089

Aromatic bonds: C3:C10, C3:C24, C4:C23, C4:C24, C8:C10, C8:C23

SMILES: Cc1ccc([C@@H]2CC[C@H]2C(F)(F)F)cc1

Atoms in the order of the SMILES: C6, C8, C23, C4, C24, C2, C1, C5, C26, C11, F9, F7, F25, C3, C10